Geometry and vibrations (calculated, gas phase, Å, at the energy minimum)

**C[C@H]1CC[C@H](CN[C@@H]2CN2)CN[C@H]1C(=O)O, C11H21N3O2**

Frequencies (harmonic, cm-1): 32, 41, 64, 80, 88, 104, 138, 171, 204, 224, 245, 257, 265, 278, 337, 378, 388, 412, 459, 473, 485, 511, 554, 593, 613, 663, 713, 762, 774, 808, 822, 846, 877, 879, 906, 943, 954, 965, 986, 989, 1008, 1056, 1065, 1075, 1097, 1115, 1119, 1130, 1141, 1157, 1168, 1175, 1186, 1223, 1234, 1235, 1251, 1267, 1276, 1288, 1307, 1313, 1330, 1336, 1347, 1360, 1377, 1379, 1397, 1400, 1405, 1414, 1424, 1434, 1480, 1491, 1496, 1501, 1506, 1510, 1511, 1516, 1519, 1811, 2904, 2946, 2966, 3013, 3033, 3035, 3037, 3045, 3060, 3070, 3078, 3080, 3094, 3111, 3116, 3137, 3233, 3497, 3524, 3539, 3767
Zero-point energy: 206.4 kcal/mol
Entropy at 298.15 K (vibrations below 60 cm^-1 counted as 60): 535.4 J/(mol K)
Rotational constants (GHz): 1.267, 0.205, 0.189

37
C[C@H]1CC[C@H](CN[C@@H]2CN2)CN[C@H]1C(=O)O C11H21N3O2
C 3.922 -0.202 -0.546
C 2.718 0.726 -0.449
C 1.700 0.347 -1.530
C 0.257 0.806 -1.306
C -0.582 -0.175 -0.481
C -2.052 0.215 -0.565
N -2.927 -0.757 0.087
C -4.311 -0.486 -0.153
C -5.255 -1.606 -0.013
N -4.904 -1.083 -1.349
C -0.149 -0.285 0.979
N 1.278 -0.519 1.142
C 2.071 0.678 0.947
C 3.109 0.792 2.038
O 3.267 0.005 2.935
O 3.850 1.908 1.910
H 4.289 -0.240 -1.571
H 3.634 -1.212 -0.251
H 4.745 0.125 0.090
H 3.044 1.756 -0.613
H 1.697 -0.740 -1.633
H 2.067 0.746 -2.478
H 0.229 1.804 -0.855
H -0.228 0.906 -2.279
H -0.472 -1.165 -0.932
H -2.184 1.229 -0.156
H -2.348 0.260 -1.614
H -2.759 -0.770 1.084
H -4.661 0.526 0.034
H -4.831 -2.556 0.280
H -6.274 -1.422 0.293
H -4.204 -1.701 -1.747
H -0.467 0.633 1.504
H -0.671 -1.125 1.439
H 1.476 -0.894 2.060
H 1.446 1.576 1.058
H 4.478 1.903 2.644

**C[C@H]1CC[C@H](CN[C@@H]2CN2)CN[C@@H]1C(=O)O, C11H21N3O2**

Frequencies (harmonic, cm-1): 30, 36, 59, 74, 81, 116, 125, 186, 204, 229, 240, 252, 272, 303, 347, 362, 402, 406, 434, 474, 494, 519, 568, 599, 608, 705, 762, 763, 804, 814, 846, 858, 873, 880, 916, 932, 944, 952, 982, 989, 1013, 1050, 1065, 1075, 1090, 1108, 1112, 1138, 1154, 1158, 1170, 1187, 1193, 1213, 1220, 1228, 1244, 1264, 1272, 1296, 1305, 1309, 1323, 1332, 1359, 1373, 1380, 1387, 1397, 1403, 1410, 1416, 1431, 1437, 1478, 1489, 1494, 1499, 1502, 1505, 1511, 1519, 1520, 1837, 2958, 2966, 3004, 3012, 3020, 3026, 3026, 3042, 3051, 3062, 3070, 3091, 3094, 3102, 3137, 3143, 3233, 3498, 3505, 3524, 3554
Zero-point energy: 206.5 kcal/mol
Entropy at 298.15 K (vibrations below 60 cm^-1 counted as 60): 535.2 J/(mol K)
Rotational constants (GHz): 1.130, 0.216, 0.198

37
C[C@H]1CC[C@H](CN[C@@H]2CN2)CN[C@@H]1C(=O)O C11H21N3O2
C -1.038 -3.844 0.398
C -0.336 -2.501 0.212
C -1.308 -1.353 0.493
C -0.957 -0.031 -0.184
C 0.213 0.737 0.417
C 0.512 1.997 -0.389
N -0.622 2.915 -0.388
C -0.399 4.065 -1.209
C -1.584 4.812 -1.661
N -0.820 3.973 -2.607
C 1.483 -0.100 0.545
N 1.414 -1.158 1.554
C 0.915 -2.457 1.107
C 2.088 -3.218 0.467
O 1.962 -4.092 -0.347
O 3.284 -2.834 0.926
H -1.452 -3.914 1.406
H -0.350 -4.672 0.242
H -1.862 -3.945 -0.309
H -0.014 -2.430 -0.830
H -1.424 -1.213 1.573
H -2.289 -1.663 0.127
H -1.828 0.624 -0.179
H -0.731 -0.231 -1.238
H -0.062 1.052 1.434
H 0.715 1.722 -1.427
H 1.424 2.473 -0.001
H -0.821 3.207 0.561
H 0.542 4.594 -1.082
H -1.518 5.874 -1.842
H -2.542 4.442 -1.324
H -1.315 3.092 -2.708
H 1.732 -0.560 -0.415
H 2.316 0.558 0.801
H 0.896 -0.838 2.359
H 0.687 -3.015 2.022
H 3.089 -2.066 1.498

**O=Cc1ncccc1C(F)(F)F, C7H4F3NO**

Frequencies (harmonic, cm-1): 31, 98, 146, 179, 197, 230, 322, 349, 398, 452, 494, 514, 574, 623, 643, 691, 761, 767, 832, 876, 982, 1010, 1024, 1056, 1092, 1150, 1192, 1221, 1230, 1263, 1300, 1347, 1398, 1470, 1495, 1620, 1636, 1780, 2984, 3187, 3215, 3234
Zero-point energy: 64.4 kcal/mol
Entropy at 298.15 K (vibrations below 60 cm^-1 counted as 60): 408.0 J/(mol K)
Rotational constants (GHz): 1.409, 0.923, 0.618

16
O=Cc1ncccc1C(F)(F)F C7H4F3NO
O -0.634 2.433 1.585
C 0.391 1.845 1.356
C 0.520 0.610 0.516
N 1.789 0.198 0.440
C 2.068 -0.890 -0.276
C 1.098 -1.617 -0.948
C -0.221 -1.193 -0.871
C -0.530 -0.060 -0.130
C -1.974 0.386 -0.060
F -2.753 -0.449 -0.766
F -2.442 0.380 1.185
F -2.150 1.599 -0.577
H 1.366 2.167 1.754
H 3.108 -1.184 -0.311
H 1.366 -2.493 -1.519
H -1.003 -1.732 -1.381

**CN(COC[C@H]1CCN[C@H](Cl)N1)c1ccccc1Cc1nnon1, C15H21ClN6O2**

Frequencies (harmonic, cm-1): 4, 17, 28, 32, 37, 56, 63, 80, 102, 130, 140, 180, 185, 220, 244, 260, 265, 282, 290, 320, 337, 346, 368, 395, 404, 431, 461, 492, 507, 516, 530, 556, 564, 612, 647, 656, 704, 711, 719, 742, 771, 781, 782, 793, 800, 851, 854, 886, 903, 932, 940, 954, 964, 967, 986, 999, 1004, 1026, 1048, 1068, 1077, 1085, 1087, 1118, 1126, 1144, 1162, 1168, 1176, 1180, 1183, 1197, 1208, 1211, 1232, 1237, 1243, 1260, 1270, 1288, 1300, 1316, 1323, 1336, 1355, 1375, 1376, 1385, 1394, 1410, 1428, 1444, 1458, 1463, 1475, 1476, 1489, 1491, 1494, 1497, 1501, 1512, 1518, 1528, 1536, 1596, 1629, 1651, 2975, 2990, 2992, 2997, 3029, 3052, 3057, 3059, 3065, 3087, 3098, 3109, 3114, 3142, 3145, 3172, 3188, 3204, 3212, 3524, 3535
Zero-point energy: 231.7 kcal/mol
Entropy at 298.15 K (vibrations below 60 cm^-1 counted as 60): 654.2 J/(mol K)
Rotational constants (GHz): 0.359, 0.115, 0.095

45
CN(COC[C@H]1CCN[C@H](Cl)N1)c1ccccc1Cc1nnon1 C15H21ClN6O2
C -0.174 0.158 2.677
N -0.314 -0.714 1.519
C 0.968 -0.896 0.848
O 1.472 0.308 0.346
C 0.717 0.836 -0.732
C 1.361 2.135 -1.152
C 0.616 2.772 -2.313
C 1.194 4.154 -2.592
N 1.238 5.000 -1.401
C 1.831 4.351 -0.274
Cl 3.668 4.325 -0.555
N 1.327 3.049 -0.013
C -0.956 -1.963 1.769
C -0.866 -2.596 3.011
C -1.492 -3.815 3.238
C -2.216 -4.425 2.221
C -2.319 -3.795 0.989
C -1.705 -2.568 0.748
C -1.913 -1.881 -0.575
C -1.063 -2.400 -1.682
N -1.020 -1.799 -2.931
N -0.221 -2.456 -3.640
O 0.277 -3.500 -2.874
N -0.280 -3.434 -1.636
H -1.125 0.217 3.200
H 0.600 -0.181 3.377
H 0.099 1.152 2.330
H 0.839 -1.634 0.053
H 1.730 -1.258 1.549
H 0.713 0.131 -1.572
H -0.312 1.025 -0.416
H 2.397 1.932 -1.454
H 0.695 2.138 -3.198
H -0.443 2.859 -2.052
H 2.216 4.059 -2.961
H 0.620 4.679 -3.353
H 0.303 5.283 -1.134
H 1.728 4.971 0.609
H 1.796 2.628 0.779
H -0.301 -2.134 3.807
H -1.409 -4.287 4.207
H -2.705 -5.373 2.390
H -2.899 -4.253 0.198
H -2.954 -1.987 -0.885
H -1.715 -0.815 -0.471

**CN(COC[C@H]1CCN[C@@H](Cl)N1)c1ccccc1Cc1nnon1, C15H21ClN6O2**

Frequencies (harmonic, cm-1): 19, 27, 30, 41, 56, 83, 84, 93, 117, 134, 149, 165, 195, 219, 246, 272, 277, 291, 307, 319, 333, 356, 370, 381, 400, 459, 464, 489, 509, 513, 532, 548, 592, 592, 616, 663, 703, 707, 741, 749, 780, 794, 803, 823, 833, 839, 876, 883, 920, 936, 940, 948, 949, 972, 975, 985, 997, 1010, 1049, 1055, 1073, 1083, 1087, 1111, 1116, 1130, 1143, 1152, 1168, 1177, 1182, 1191, 1202, 1210, 1218, 1241, 1250, 1280, 1297, 1300, 1312, 1332, 1339, 1340, 1359, 1366, 1380, 1385, 1400, 1404, 1417, 1439, 1458, 1462, 1472, 1479, 1484, 1487, 1492, 1496, 1499, 1509, 1510, 1528, 1537, 1595, 1622, 1647, 3006, 3011, 3022, 3033, 3036, 3052, 3075, 3079, 3081, 3088, 3091, 3106, 3118, 3133, 3174, 3183, 3191, 3204, 3211, 3445, 3498
Zero-point energy: 232.2 kcal/mol
Entropy at 298.15 K (vibrations below 60 cm^-1 counted as 60): 642.1 J/(mol K)
Rotational constants (GHz): 0.278, 0.182, 0.140

45
CN(COC[C@H]1CCN[C@@H](Cl)N1)c1ccccc1Cc1nnon1 C15H21ClN6O2
C 3.459 -0.055 1.307
N 2.032 -0.317 1.293
C 1.252 0.764 1.842
O 1.488 2.039 1.250
C 1.047 2.205 -0.085
C -0.447 2.433 -0.254
C -0.748 3.000 -1.641
C -2.256 3.109 -1.849
N -2.971 1.861 -1.570
C -2.602 1.367 -0.267
Cl -3.404 -0.202 -0.011
N -1.190 1.187 -0.009
C 1.515 -1.031 0.189
C 2.214 -1.088 -1.023
C 1.694 -1.757 -2.123
C 0.456 -2.379 -2.036
C -0.224 -2.368 -0.824
C 0.299 -1.735 0.303
C -0.418 -1.830 1.633
C -1.030 -3.163 1.876
N -2.233 -3.586 1.331
N -2.449 -4.749 1.746
O -1.396 -5.114 2.575
N -0.517 -4.083 2.636
H 3.730 0.291 2.304
H 4.000 -0.975 1.097
H 3.769 0.714 0.594
H 1.547 0.909 2.880
H 0.197 0.523 1.776
H 1.569 3.090 -0.449
H 1.355 1.360 -0.710
H -0.769 3.152 0.507
H -0.319 2.334 -2.398
H -0.281 3.980 -1.760
H -2.661 3.872 -1.180
H -2.494 3.416 -2.866
H -2.741 1.158 -2.264
H -2.994 2.059 0.478
H -0.840 0.456 -0.627
H 3.164 -0.583 -1.114
H 2.254 -1.777 -3.048
H 0.031 -2.886 -2.890
H -1.175 -2.876 -0.746
H -1.208 -1.079 1.694
H 0.296 -1.645 2.434

**N#Cc1ccc(C[C@H](C=O)B(O)O)cc1, C10H10BNO3**

Frequencies (harmonic, cm-1): 17, 30, 66, 72, 111, 134, 156, 194, 251, 255, 342, 352, 392, 410, 417, 429, 490, 548, 558, 595, 649, 651, 657, 678, 722, 765, 801, 826, 856, 867, 904, 946, 979, 998, 1031, 1034, 1043, 1080, 1114, 1130, 1171, 1201, 1216, 1222, 1239, 1281, 1322, 1350, 1363, 1393, 1434, 1446, 1451, 1496, 1548, 1611, 1661, 1754, 2282, 2937, 2973, 3045, 3111, 3180, 3198, 3210, 3212, 3685, 3844
Zero-point energy: 119.2 kcal/mol
Entropy at 298.15 K (vibrations below 60 cm^-1 counted as 60): 493.9 J/(mol K)
Rotational constants (GHz): 1.074, 0.332, 0.312

25
N#Cc1ccc(C[C@H](C=O)B(O)O)cc1 C10H10BNO3
N 1.055 -5.270 -1.031
C 1.016 -4.146 -0.755
C 0.970 -2.754 -0.413
C 0.919 -2.367 0.926
C 0.881 -1.018 1.248
C 0.888 -0.038 0.253
C 0.805 1.423 0.612
C -0.641 1.957 0.585
C -1.483 1.296 1.643
O -2.679 1.112 1.567
B -1.315 2.011 -0.858
O -0.515 2.386 -1.898
O -2.622 1.754 -1.077
C 0.946 -0.442 -1.083
C 0.986 -1.786 -1.419
H 0.916 -3.119 1.701
H 0.858 -0.725 2.289
H 1.400 2.009 -0.086
H 1.230 1.572 1.607
H -0.593 3.008 0.911
H -0.950 0.987 2.560
H -1.014 2.442 -2.716
H -3.053 1.491 -0.250
H 0.961 0.308 -1.861
H 1.035 -2.093 -2.454